# Enthalpies of isomers of C8H18N2 (calculated, isolated molecules, 298.15 K, ±1.9 kJ/mol)

isomer: enthalpy above the lowest of these (kJ/mol)
CC(C)(C)[C@]1(C)C[C@H]1NN: 175
CC(C)N1CCCN[C@H]1C: 44
C[C@H]1CCC[C@@H](N(C)C)N1: 42
CN(C)C(=N)CC(C)(C)C: 33
CC[C@H]1CCC[C@@H](CN)N1: 1
NC[C@H]1CCC[C@@H](CN)C1: 0